Geometry, calculated (gas phase, Å, at the energy minimum)

16
C4H4N4O4
H 2.9604 -2.8326 -0.9957
C -1.3766 1.0662 -0.1353
H -2.1530 0.5611 -0.6966
C 1.0127 -1.3325 -0.1392
N -2.7601 3.0518 0.1186
N -2.5613 4.2655 0.7391
O -0.1910 -0.7278 -0.4065
O -0.7683 3.1062 1.0338
C -1.6500 2.4130 0.3352
N -1.4372 4.3399 1.2751
C 2.1106 -3.3245 -0.5316
O 1.9237 -0.8686 0.4674
N -0.2404 0.5514 0.1349
H 2.3098 -3.4764 0.5250
H 1.8930 -4.2644 -1.0231
O 0.9279 -2.5284 -0.7013

Structure: COC(=O)O/N=C/c1nnno1

16
C4H4N4O4
O 0.1569 -2.1039 0.3769
N -1.3103 0.9465 0.1285
N 0.8486 3.6758 -0.8959
H -0.5670 -3.4953 1.7367
H -1.5429 2.8978 -0.2015
C 0.5235 2.4514 -0.5966
C -0.8608 -1.2605 0.4442
O -1.9895 -1.4922 0.7374
H -0.9577 -3.8225 0.0364
O -0.3346 -0.0393 0.0980
C -0.1960 -3.4535 0.7168
O 1.5371 1.6062 -0.6882
N 2.6208 2.4304 -1.0983
N 2.1848 3.5959 -1.2029
H 0.7206 -4.0208 0.6156
C -0.8334 2.0839 -0.2070

Structure: COC(=O)O/N=C\c1nnno1

31
C12H17NO
C 0.7834 -0.2716 -2.1103
H 1.4401 1.1667 1.1455
H 2.4416 -2.1998 0.1450
O -0.8260 0.5175 3.1165
H -0.4321 2.2643 -2.8444
H -2.0771 1.9841 -3.4450
C -0.5816 -0.6967 -0.1756
H 0.7950 -1.4187 3.8287
C -2.5482 1.0595 -1.1381
H -0.7725 0.9306 -3.9600
C 0.3161 0.3453 2.7469
C 0.2862 -1.9692 1.7994
C 0.4417 -1.4449 0.3970
H 2.7267 -1.1508 -2.0800
C 1.6404 -1.6188 -0.2928
H 0.5804 2.3791 2.1387
C -1.1649 1.4945 -3.1161
N -1.4837 0.6119 -2.0141
H -0.7700 -2.0608 2.0510
C -0.4411 -0.1035 -1.4424
H -1.4921 -0.5667 0.3899
H 0.7382 -2.9579 1.8826
H 0.9501 0.1791 -3.0757
C 1.1450 1.4519 2.1578
H -3.0767 0.2101 -0.7099
C 0.9495 -1.0315 2.8213
H -2.1844 1.6869 -0.3160
C 1.7978 -1.0289 -1.5395
H -3.2628 1.6304 -1.7242
H 2.0604 1.5790 2.7372
H 2.0205 -0.9710 2.6265

Structure: CC(=O)CCc1cccc(N(C)C)c1

33
C11H15N3O2S2
H -0.2155 3.5796 1.5856
H 0.4520 -0.0306 1.6474
H 1.8499 0.5681 -3.8671
C 2.1301 -0.4717 -3.7120
H 2.9960 -0.6966 -4.3330
H -1.7009 -2.7699 0.2183
H 0.6287 -3.7516 0.1390
O 1.2960 -0.4027 -1.4956
C 0.2708 0.0308 0.5724
C 1.4636 -0.6123 -0.1247
C -1.4530 1.9872 2.2785
C -0.8291 -2.1975 0.5387
S -3.0691 0.6702 3.4410
N -3.7482 1.7000 2.3896
H 3.2845 -0.0928 -1.9270
C 0.4087 -2.7291 -0.1574
C -2.9984 3.3736 0.8390
N -3.1413 4.2150 0.0570
O 1.5680 -1.9767 0.2008
H 0.6352 2.2921 2.4618
C 2.4529 -0.7218 -2.2606
C -2.7531 2.3608 1.8189
H 1.3029 -1.1032 -4.0305
H 0.2737 -2.6991 -1.2421
N -1.5018 1.0431 3.2021
C -0.1608 2.5042 1.7522
S 0.2267 1.7927 0.1258
C -1.0103 -0.7166 0.2173
H -1.2123 -0.5817 -0.8462
H 2.7279 -1.7650 -2.0906
H -1.8553 -0.2984 0.7653
H -0.7199 -2.3325 1.6174
H 2.4016 -0.1675 0.2186

Structure: CCO[C@@H]1OCCC[C@@H]1SCc1nsnc1C#N

24
C12H10O2
C 1.4633 -1.6926 -0.6988
H 1.5759 -4.4319 1.8211
H -1.6588 2.6354 2.2598
O 1.0750 -1.8722 -1.8318
H -3.1110 -1.0449 0.6235
C 1.5029 -2.7779 0.2701
H -1.4961 -0.8535 -1.2358
H -3.1906 0.6941 2.3823
C -1.6237 1.8684 1.4990
C -1.5314 -0.0902 -0.4692
H -0.0502 2.8254 0.3982
C -2.4857 0.7778 1.5675
C -0.6608 0.9955 -0.5434
C 0.3688 1.0985 -1.6370
C -2.4398 -0.1988 0.5800
H 1.4184 -0.1479 0.7478
H 3.0134 -0.4553 0.0653
C 1.5457 -3.6504 1.1020
H 0.1456 0.3853 -2.4314
O 2.7287 1.4390 -1.5139
C 1.9548 -0.3624 -0.1798
C -0.7186 1.9748 0.4504
C 1.7755 0.7867 -1.1566
H 0.3986 2.0970 -2.0695

Structure: C#CC(=O)CC(=O)Cc1ccccc1

22
C7H10F3NO
H -2.7439 -1.0573 -0.1773
H 0.0114 -0.7019 1.4048
H -2.7407 -3.0000 1.3163
C -1.9000 -1.7383 -0.1473
C 0.6371 -0.3550 0.5742
H -1.9229 -0.4968 -2.4256
H -0.0084 -2.1902 -1.0287
C -1.9009 -2.7862 0.6719
N -1.2131 -1.2166 -2.3880
H 0.5182 2.1337 -0.5885
C -0.7557 -1.3896 -1.0479
H -1.0602 -3.4670 0.7074
C 1.2927 0.9268 0.9570
C 1.1394 2.0655 0.2918
H 1.9223 0.8945 1.8371
F 2.5514 3.1915 1.8087
H -0.4494 -0.9273 -2.9839
C 1.8083 3.3281 0.7060
H 1.4090 -1.1208 0.4166
F 0.9129 4.2966 0.9504
F 2.6166 3.7909 -0.2596
O -0.1242 -0.1806 -0.5953

Structure: C=C[C@@H](N)OC/C=C/C(F)(F)F